**Bond lengths and angles, computed (gas phase, atoms numbered as in the SMILES, hydrogens last)**

C[Si](C)(C)[C@H]1COC(=O)[C@@H]1C(=O)O:

{"bond": "C1-Si2", "length_angstrom": 1.858}
{"bond": "Si2-C3", "length_angstrom": 1.872}
{"bond": "Si2-C4", "length_angstrom": 1.865}
{"bond": "Si2-C5", "length_angstrom": 1.904}
{"bond": "C5-C6", "length_angstrom": 1.524}
{"bond": "C6-O7", "length_angstrom": 1.454}
{"bond": "O7-C8", "length_angstrom": 1.332}
{"bond": "C8=O9", "length_angstrom": 1.207}
{"bond": "C8-C10", "length_angstrom": 1.517}
{"bond": "C10-C11", "length_angstrom": 1.519}
{"bond": "C11=O12", "length_angstrom": 1.202}
{"bond": "C11-O13", "length_angstrom": 1.329}
{"bond": "C10-C5", "length_angstrom": 1.529}
{"bond": "C1-H14", "length_angstrom": 1.091}
{"bond": "C1-H15", "length_angstrom": 1.089}
{"bond": "C1-H16", "length_angstrom": 1.091}
{"bond": "C3-H17", "length_angstrom": 1.091}
{"bond": "C3-H18", "length_angstrom": 1.091}
{"bond": "C3-H19", "length_angstrom": 1.091}
{"bond": "C4-H20", "length_angstrom": 1.091}
{"bond": "C4-H21", "length_angstrom": 1.091}
{"bond": "C4-H22", "length_angstrom": 1.092}
{"bond": "C5-H23", "length_angstrom": 1.095}
{"bond": "C6-H24", "length_angstrom": 1.085}
{"bond": "C6-H25", "length_angstrom": 1.091}
{"bond": "C10-H26", "length_angstrom": 1.098}
{"bond": "O13-H27", "length_angstrom": 0.979}

{"angle": "C1-Si2-C3", "value_degrees": 109.4}
{"angle": "C1-Si2-C4", "value_degrees": 111.5}
{"angle": "C1-Si2-C5", "value_degrees": 110.1}
{"angle": "C3-Si2-C4", "value_degrees": 109.8}
{"angle": "C3-Si2-C5", "value_degrees": 107.2}
{"angle": "C4-Si2-C5", "value_degrees": 108.7}
{"angle": "Si2-C5-C6", "value_degrees": 115.1}
{"angle": "Si2-C5-C10", "value_degrees": 117.8}
{"angle": "C6-C5-C10", "value_degrees": 99.5}
{"angle": "C5-C6-O7", "value_degrees": 105.9}
{"angle": "C6-O7-C8", "value_degrees": 109.4}
{"angle": "O7-C8-O9", "value_degrees": 123.2}
{"angle": "O7-C8-C10", "value_degrees": 109.8}
{"angle": "O9-C8-C10", "value_degrees": 127.0}

C[Si](C)(C)[C@H]1COC(=O)[C@@H]1C1CCC1:

{"bond": "C1-Si2", "length_angstrom": 1.867}
{"bond": "Si2-C3", "length_angstrom": 1.869}
{"bond": "Si2-C4", "length_angstrom": 1.869}
{"bond": "Si2-C5", "length_angstrom": 1.886}
{"bond": "C5-C6", "length_angstrom": 1.526}
{"bond": "C6-O7", "length_angstrom": 1.438}
{"bond": "O7-C8", "length_angstrom": 1.354}
{"bond": "C8=O9", "length_angstrom": 1.198}
{"bond": "C8-C10", "length_angstrom": 1.525}
{"bond": "C10-C11", "length_angstrom": 1.518}
{"bond": "C11-C12", "length_angstrom": 1.547}
{"bond": "C12-C13", "length_angstrom": 1.545}
{"bond": "C13-C14", "length_angstrom": 1.545}
{"bond": "C10-C5", "length_angstrom": 1.535}
{"bond": "C14-C11", "length_angstrom": 1.546}
{"bond": "C1-H15", "length_angstrom": 1.090}
{"bond": "C1-H16", "length_angstrom": 1.091}
{"bond": "C1-H17", "length_angstrom": 1.091}
{"bond": "C3-H18", "length_angstrom": 1.091}
{"bond": "C3-H19", "length_angstrom": 1.091}
{"bond": "C3-H20", "length_angstrom": 1.091}
{"bond": "C4-H21", "length_angstrom": 1.091}
{"bond": "C4-H22", "length_angstrom": 1.091}
{"bond": "C4-H23", "length_angstrom": 1.092}
{"bond": "C5-H24", "length_angstrom": 1.097}
{"bond": "C6-H25", "length_angstrom": 1.093}
{"bond": "C6-H26", "length_angstrom": 1.086}
{"bond": "C10-H27", "length_angstrom": 1.097}
{"bond": "C11-H28", "length_angstrom": 1.092}
{"bond": "C12-H29", "length_angstrom": 1.090}
{"bond": "C12-H30", "length_angstrom": 1.088}
{"bond": "C13-H31", "length_angstrom": 1.089}
{"bond": "C13-H32", "length_angstrom": 1.087}
{"bond": "C14-H33", "length_angstrom": 1.087}
{"bond": "C14-H34", "length_angstrom": 1.088}

{"angle": "C1-Si2-C3", "value_degrees": 109.6}
{"angle": "C1-Si2-C4", "value_degrees": 109.8}
{"angle": "C1-Si2-C5", "value_degrees": 110.7}
{"angle": "C3-Si2-C4", "value_degrees": 109.8}
{"angle": "C3-Si2-C5", "value_degrees": 109.4}
{"angle": "C4-Si2-C5", "value_degrees": 107.5}
{"angle": "Si2-C5-C6", "value_degrees": 113.4}
{"angle": "Si2-C5-C10", "value_degrees": 117.7}
{"angle": "C6-C5-C10", "value_degrees": 101.6}
{"angle": "C5-C6-O7", "value_degrees": 106.1}
{"angle": "C6-O7-C8", "value_degrees": 110.2}
{"angle": "O7-C8-O9", "value_degrees": 121.7}
{"angle": "O7-C8-C10", "value_degrees": 109.9}
{"angle": "O9-C8-C10", "value_degrees": 128.4}

C[Si](C)(C)[C@H]1COC(=O)[C@H]1[C@H]1CO1:

{"bond": "C1-Si2", "length_angstrom": 1.869}
{"bond": "Si2-C3", "length_angstrom": 1.868}
{"bond": "Si2-C4", "length_angstrom": 1.866}
{"bond": "Si2-C5", "length_angstrom": 1.891}
{"bond": "C5-C6", "length_angstrom": 1.528}
{"bond": "C6-O7", "length_angstrom": 1.442}
{"bond": "O7-C8", "length_angstrom": 1.347}
{"bond": "C8=O9", "length_angstrom": 1.199}
{"bond": "C8-C10", "length_angstrom": 1.527}
{"bond": "C10-C11", "length_angstrom": 1.508}
{"bond": "C11-C12", "length_angstrom": 1.461}
{"bond": "C12-O13", "length_angstrom": 1.439}
{"bond": "C10-C5", "length_angstrom": 1.539}
{"bond": "O13-C11", "length_angstrom": 1.429}
{"bond": "C1-H14", "length_angstrom": 1.091}
{"bond": "C1-H15", "length_angstrom": 1.090}
{"bond": "C1-H16", "length_angstrom": 1.091}
{"bond": "C3-H17", "length_angstrom": 1.091}
{"bond": "C3-H18", "length_angstrom": 1.091}
{"bond": "C3-H19", "length_angstrom": 1.091}
{"bond": "C4-H20", "length_angstrom": 1.092}
{"bond": "C4-H21", "length_angstrom": 1.091}
{"bond": "C4-H22", "length_angstrom": 1.089}
{"bond": "C5-H23", "length_angstrom": 1.097}
{"bond": "C6-H24", "length_angstrom": 1.086}
{"bond": "C6-H25", "length_angstrom": 1.090}
{"bond": "C10-H26", "length_angstrom": 1.090}
{"bond": "C11-H27", "length_angstrom": 1.086}
{"bond": "C12-H28", "length_angstrom": 1.082}
{"bond": "C12-H29", "length_angstrom": 1.081}

{"angle": "C1-Si2-C3", "value_degrees": 109.4}
{"angle": "C1-Si2-C4", "value_degrees": 111.2}
{"angle": "C1-Si2-C5", "value_degrees": 108.7}
{"angle": "C3-Si2-C4", "value_degrees": 109.0}
{"angle": "C3-Si2-C5", "value_degrees": 106.4}
{"angle": "C4-Si2-C5", "value_degrees": 112.0}
{"angle": "Si2-C5-C6", "value_degrees": 115.3}
{"angle": "Si2-C5-C10", "value_degrees": 121.0}
{"angle": "C6-C5-C10", "value_degrees": 101.0}
{"angle": "C5-C6-O7", "value_degrees": 105.5}
{"angle": "C6-O7-C8", "value_degrees": 110.0}
{"angle": "O7-C8-O9", "value_degrees": 122.7}
{"angle": "O7-C8-C10", "value_degrees": 110.0}
{"angle": "O9-C8-C10", "value_degrees": 127.2}

C[Si](C)(C)[C@H]1COC(=O)[C@H]1[C@@H]1CO1:

{"bond": "C1-Si2", "length_angstrom": 1.862}
{"bond": "Si2-C3", "length_angstrom": 1.867}
{"bond": "Si2-C4", "length_angstrom": 1.870}
{"bond": "Si2-C5", "length_angstrom": 1.894}
{"bond": "C5-C6", "length_angstrom": 1.527}
{"bond": "C6-O7", "length_angstrom": 1.442}
{"bond": "O7-C8", "length_angstrom": 1.353}
{"bond": "C8=O9", "length_angstrom": 1.196}
{"bond": "C8-C10", "length_angstrom": 1.526}
{"bond": "C10-C11", "length_angstrom": 1.506}
{"bond": "C11-C12", "length_angstrom": 1.458}
{"bond": "C12-O13", "length_angstrom": 1.437}
{"bond": "C10-C5", "length_angstrom": 1.534}
{"bond": "O13-C11", "length_angstrom": 1.429}
{"bond": "C1-H14", "length_angstrom": 1.090}
{"bond": "C1-H15", "length_angstrom": 1.091}
{"bond": "C1-H16", "length_angstrom": 1.091}
{"bond": "C3-H17", "length_angstrom": 1.090}
{"bond": "C3-H18", "length_angstrom": 1.092}
{"bond": "C3-H19", "length_angstrom": 1.091}
{"bond": "C4-H20", "length_angstrom": 1.091}
{"bond": "C4-H21", "length_angstrom": 1.091}
{"bond": "C4-H22", "length_angstrom": 1.092}
{"bond": "C5-H23", "length_angstrom": 1.096}
{"bond": "C6-H24", "length_angstrom": 1.086}
{"bond": "C6-H25", "length_angstrom": 1.092}
{"bond": "C10-H26", "length_angstrom": 1.088}
{"bond": "C11-H27", "length_angstrom": 1.086}
{"bond": "C12-H28", "length_angstrom": 1.081}
{"bond": "C12-H29", "length_angstrom": 1.082}

{"angle": "C1-Si2-C3", "value_degrees": 110.7}
{"angle": "C1-Si2-C4", "value_degrees": 110.7}
{"angle": "C1-Si2-C5", "value_degrees": 108.6}
{"angle": "C3-Si2-C4", "value_degrees": 109.1}
{"angle": "C3-Si2-C5", "value_degrees": 112.2}
{"angle": "C4-Si2-C5", "value_degrees": 105.5}
{"angle": "Si2-C5-C6", "value_degrees": 115.5}
{"angle": "Si2-C5-C10", "value_degrees": 120.9}
{"angle": "C6-C5-C10", "value_degrees": 101.2}
{"angle": "C5-C6-O7", "value_degrees": 106.0}
{"angle": "C6-O7-C8", "value_degrees": 110.2}
{"angle": "O7-C8-O9", "value_degrees": 122.8}
{"angle": "O7-C8-C10", "value_degrees": 109.6}
{"angle": "O9-C8-C10", "value_degrees": 127.6}

C[Si](C)(C)[C@H]1COC(=O)[C@@H]1Cc1ccccc1:

{"bond": "C1-Si2", "length_angstrom": 1.868}
{"bond": "Si2-C3", "length_angstrom": 1.869}
{"bond": "Si2-C4", "length_angstrom": 1.867}
{"bond": "Si2-C5", "length_angstrom": 1.886}
{"bond": "C5-C6", "length_angstrom": 1.530}
{"bond": "C6-O7", "length_angstrom": 1.440}
{"bond": "O7-C8", "length_angstrom": 1.349}
{"bond": "C8=O9", "length_angstrom": 1.198}
{"bond": "C8-C10", "length_angstrom": 1.523}
{"bond": "C10-C11", "length_angstrom": 1.533}
{"bond": "C11-C12", "length_angstrom": 1.507}
{"bond": "C12:C13", "length_angstrom": 1.395}
{"bond": "C13:C14", "length_angstrom": 1.391}
{"bond": "C14:C15", "length_angstrom": 1.390}
{"bond": "C15:C16", "length_angstrom": 1.391}
{"bond": "C16:C17", "length_angstrom": 1.391}
{"bond": "C10-C5", "length_angstrom": 1.532}
{"bond": "C17:C12", "length_angstrom": 1.397}
{"bond": "C1-H18", "length_angstrom": 1.091}
{"bond": "C1-H19", "length_angstrom": 1.091}
{"bond": "C1-H20", "length_angstrom": 1.091}
{"bond": "C3-H21", "length_angstrom": 1.091}
{"bond": "C3-H22", "length_angstrom": 1.091}
{"bond": "C3-H23", "length_angstrom": 1.091}
{"bond": "C4-H24", "length_angstrom": 1.091}
{"bond": "C4-H25", "length_angstrom": 1.091}
{"bond": "C4-H26", "length_angstrom": 1.092}
{"bond": "C5-H27", "length_angstrom": 1.095}
{"bond": "C6-H28", "length_angstrom": 1.093}
{"bond": "C6-H29", "length_angstrom": 1.086}
{"bond": "C10-H30", "length_angstrom": 1.096}
{"bond": "C11-H31", "length_angstrom": 1.091}
{"bond": "C11-H32", "length_angstrom": 1.091}
{"bond": "C13-H33", "length_angstrom": 1.083}
{"bond": "C14-H34", "length_angstrom": 1.081}
{"bond": "C15-H35", "length_angstrom": 1.081}
{"bond": "C16-H36", "length_angstrom": 1.081}
{"bond": "C17-H37", "length_angstrom": 1.081}

{"angle": "C1-Si2-C3", "value_degrees": 109.9}
{"angle": "C1-Si2-C4", "value_degrees": 109.5}
{"angle": "C1-Si2-C5", "value_degrees": 107.6}
{"angle": "C3-Si2-C4", "value_degrees": 109.4}
{"angle": "C3-Si2-C5", "value_degrees": 109.2}
{"angle": "C4-Si2-C5", "value_degrees": 111.2}
{"angle": "Si2-C5-C6", "value_degrees": 112.6}
{"angle": "Si2-C5-C10", "value_degrees": 117.5}
{"angle": "C6-C5-C10", "value_degrees": 101.3}
{"angle": "C5-C6-O7", "value_degrees": 106.5}
{"angle": "C6-O7-C8", "value_degrees": 110.1}
{"angle": "O7-C8-O9", "value_degrees": 122.5}
{"angle": "O7-C8-C10", "value_degrees": 110.1}
{"angle": "O9-C8-C10", "value_degrees": 127.5}

C[Si](C)(C)[C@H]1COC(=O)[C@@H]1F:

{"bond": "C1-Si2", "length_angstrom": 1.865}
{"bond": "Si2-C3", "length_angstrom": 1.865}
{"bond": "Si2-C4", "length_angstrom": 1.866}
{"bond": "Si2-C5", "length_angstrom": 1.899}
{"bond": "C5-C6", "length_angstrom": 1.536}
{"bond": "C6-O7", "length_angstrom": 1.440}
{"bond": "O7-C8", "length_angstrom": 1.351}
{"bond": "C8=O9", "length_angstrom": 1.194}
{"bond": "C8-C10", "length_angstrom": 1.529}
{"bond": "C10-F11", "length_angstrom": 1.395}
{"bond": "C10-C5", "length_angstrom": 1.507}
{"bond": "C1-H12", "length_angstrom": 1.091}
{"bond": "C1-H13", "length_angstrom": 1.091}
{"bond": "C1-H14", "length_angstrom": 1.091}
{"bond": "C3-H15", "length_angstrom": 1.091}
{"bond": "C3-H16", "length_angstrom": 1.091}
{"bond": "C3-H17", "length_angstrom": 1.091}
{"bond": "C4-H18", "length_angstrom": 1.091}
{"bond": "C4-H19", "length_angstrom": 1.090}
{"bond": "C4-H20", "length_angstrom": 1.091}
{"bond": "C5-H21", "length_angstrom": 1.092}
{"bond": "C6-H22", "length_angstrom": 1.089}
{"bond": "C6-H23", "length_angstrom": 1.087}
{"bond": "C10-H24", "length_angstrom": 1.087}

{"angle": "C1-Si2-C3", "value_degrees": 110.8}
{"angle": "C1-Si2-C4", "value_degrees": 110.6}
{"angle": "C1-Si2-C5", "value_degrees": 109.5}
{"angle": "C3-Si2-C4", "value_degrees": 110.1}
{"angle": "C3-Si2-C5", "value_degrees": 108.2}
{"angle": "C4-Si2-C5", "value_degrees": 107.6}
{"angle": "Si2-C5-C6", "value_degrees": 113.5}
{"angle": "Si2-C5-C10", "value_degrees": 113.2}
{"angle": "C6-C5-C10", "value_degrees": 100.8}
{"angle": "C5-C6-O7", "value_degrees": 105.3}
{"angle": "C6-O7-C8", "value_degrees": 110.5}
{"angle": "O7-C8-O9", "value_degrees": 123.6}
{"angle": "O7-C8-C10", "value_degrees": 108.6}
{"angle": "O9-C8-C10", "value_degrees": 127.8}